# Bonds broken and formed, computed (gas phase, 298.15 K, bond dissociation enthalpies in kcal/mol, machine-learned potential, ±0.5 kcal/mol)

CC(C)(C)COC(=O)O + bromine (BrBr) -> bromomethane (CBr) + CC(C)(Br)COC(=O)O: ΔH -6.3 kcal/mol
  broken: C-C in CC(C)(C)COC(=O)O 88.2, Br-Br in bromine (BrBr) 46.0
  formed: C-Br in bromomethane (CBr) 70.2, C-Br in CC(C)(Br)COC(=O)O 70.3